# Tautomeric equilibria (computed, isolated molecules, 298.15 K, ±0.016 eV)

| tautomer A | tautomer B | ΔH (A to B) (eV) | ΔG (A to B) (eV) |
| --- | --- | --- | --- |
| CN(C)C(O)=CCC#N | CN(C)C(=O)CCC#N | -1.023 | -1.077 |
| CN(C)C(O)=CCCl | CN(C)C(=O)CCCl | -0.987 | -1.042 |
| CN(C)C(O)=CCO | CN(C)C(=O)CCO | -0.968 | -1.013 |
| CN(C)C(O)=CCl | CN(C)C(=O)CCl | -0.844 | -0.896 |
| CN(C)C(O)=CN | CN(C)C(=O)CN | -0.953 | -1.034 |
| CN(C)C(O)C=N | CN(C)C(=O)CN | -0.853 | -0.941 |
| CN(CBr)C(O)C=O | CN(CBr)C(=O)CO | -0.725 | -0.747 |
| CN(CBr)C(O)=CO | CN(CBr)C(=O)CO | -0.939 | -0.953 |
| CN(CC#N)C(O)=CF | CN(CC#N)C(=O)CF | -0.923 | -0.957 |
| CN(CC#N)C(O)=CN | CN(CC#N)C(=O)CN | -0.907 | -0.951 |
| CN(CC#N)C(O)C=N | CN(CC#N)C(=O)CN | -0.816 | -0.870 |